**Bond lengths and angles, computed (gas phase, atoms numbered as in the SMILES, hydrogens last)**

C[Si](C)(C)/C=C\C(=O)Cc1ccc(F)cc1

bond,length (Å)
C1-Si2,1.865
Si2-C3,1.865
Si2-C4,1.874
Si2-C5,1.889
C5=C6,1.343
C6-C7,1.483
C7=O8,1.217
C7-C9,1.516
C9-C10,1.509
C10:C11,1.396
C11:C12,1.389
C12:C13,1.384
C13-F14,1.343
C13:C15,1.381
C15:C16,1.391
C16:C10,1.393

angle,value (degrees)
C1-Si2-C3,112.8
C1-Si2-C4,107.8
C1-Si2-C5,112.0
C3-Si2-C4,108.1
C3-Si2-C5,112.1
C4-Si2-C5,103.5
Si2-C5-C6,130.3
C5-C6-C7,123.0
C6-C7-O8,122.1
C6-C7-C9,116.5
O8-C7-C9,121.4
C7-C9-C10,109.8
C9-C10-C11,119.7
C9-C10-C16,121.5

C[Si](C)(C)CC(=O)/C=C/Br

bond,length (Å)
C1-Si2,1.865
Si2-C3,1.867
Si2-C4,1.861
Si2-C5,1.900
C5-C6,1.492
C6=O7,1.217
C6-C8,1.494
C8=C9,1.331
C9-Br10,1.872

angle,value (degrees)
C1-Si2-C3,110.2
C1-Si2-C4,111.2
C1-Si2-C5,107.1
C3-Si2-C4,110.5
C3-Si2-C5,109.6
C4-Si2-C5,108.2
Si2-C5-C6,111.5
C5-C6-O7,122.5
C5-C6-C8,116.3
O7-C6-C8,121.2
C6-C8-C9,119.4
C8-C9-Br10,123.0

C[Si](C)(C)CC(=O)/C=C\Br

bond,length (Å)
C1-Si2,1.865
Si2-C3,1.866
Si2-C4,1.862
Si2-C5,1.905
C5-C6,1.488
C6=O7,1.221
C6-C8,1.491
C8=C9,1.335
C9-Br10,1.881

angle,value (degrees)
C1-Si2-C3,110.6
C1-Si2-C4,111.4
C1-Si2-C5,107.7
C3-Si2-C4,109.4
C3-Si2-C5,110.7
C4-Si2-C5,107.1
Si2-C5-C6,110.5
C5-C6-O7,121.2
C5-C6-C8,122.4
O7-C6-C8,116.3
C6-C8-C9,133.7
C8-C9-Br10,129.1

C[Si](C)(C)CC(=O)/C=C\C(F)(F)F

bond,length (Å)
C1-Si2,1.864
Si2-C3,1.867
Si2-C4,1.860
Si2-C5,1.901
C5-C6,1.487
C6=O7,1.215
C6-C8,1.504
C8=C9,1.332
C9-C10,1.496
C10-F11,1.336
C10-F12,1.334
C10-F13,1.344

angle,value (degrees)
C1-Si2-C3,110.3
C1-Si2-C4,111.2
C1-Si2-C5,106.9
C3-Si2-C4,110.5
C3-Si2-C5,109.0
C4-Si2-C5,108.8
Si2-C5-C6,110.8
C5-C6-O7,123.0
C5-C6-C8,119.3
O7-C6-C8,117.3
C6-C8-C9,128.4
C8-C9-C10,125.7
C9-C10-F11,110.3
C9-C10-F12,113.2

C[Si](C)(C)CC(=O)/C=C/[N+](=O)[O-]

bond,length (Å)
C1-Si2,1.866
Si2-C3,1.863
Si2-C4,1.860
Si2-C5,1.905
C5-C6,1.487
C6=O7,1.216
C6-C8,1.500
C8=C9,1.327
C9-N10,1.457
N10=O11,1.222
N10-O12,1.224

angle,value (degrees)
C1-Si2-C3,110.5
C1-Si2-C4,110.7
C1-Si2-C5,109.2
C3-Si2-C4,111.5
C3-Si2-C5,107.1
C4-Si2-C5,107.8
Si2-C5-C6,111.0
C5-C6-O7,123.3
C5-C6-C8,116.4
O7-C6-C8,120.3
C6-C8-C9,119.7
C8-C9-N10,120.7
C9-N10-O11,119.0
C9-N10-O12,115.7

C[Si](C)(C)CC(=O)/C=C/c1cccs1

bond,length (Å)
C1-Si2,1.867
Si2-C3,1.861
Si2-C4,1.866
Si2-C5,1.897
C5-C6,1.495
C6=O7,1.220
C6-C8,1.485
C8=C9,1.342
C9-C10,1.444
C10:C11,1.375
C11:C12,1.417
C12:C13,1.367
C13:S14,1.711
S14:C10,1.726

angle,value (degrees)
C1-Si2-C3,110.4
C1-Si2-C4,110.0
C1-Si2-C5,109.5
C3-Si2-C4,110.9
C3-Si2-C5,108.3
C4-Si2-C5,107.6
Si2-C5-C6,111.1
C5-C6-O7,121.9
C5-C6-C8,116.5
O7-C6-C8,121.5
C6-C8-C9,120.6
C8-C9-C10,126.3
C9-C10-C11,126.3
C9-C10-S14,123.2